Conformers (computed, isolated molecules, atoms numbered as in the SMILES, hydrogens last, from a machine-learned potential, ±0.004 eV)

C=C(/C=C/C(=O)OC)C1CC1

conformer: shape | ΔE (eV)
- 1: C1-C2-C3-C4 -177°; C3-C4-C5-O6 1°; C4-C5-O7-C8 -180°; C1-C2-C9-C10 27° | 0.000
- 2: C1-C2-C3-C4 177°; C3-C4-C5-O6 180°; C4-C5-O7-C8 -180°; C1-C2-C9-C10 -27° | 0.026
- 3: C1-C2-C3-C4 -36°; C3-C4-C5-O6 -1°; C4-C5-O7-C8 -180°; C1-C2-C9-C10 -21° | 0.129
- 4: C1-C2-C3-C4 -31°; C3-C4-C5-O6 1°; C4-C5-O7-C8 -180°; C1-C2-C9-C10 24° | 0.143
- 5: C1-C2-C3-C4 -36°; C3-C4-C5-O6 -179°; C4-C5-O7-C8 180°; C1-C2-C9-C10 -23° | 0.155

C=C(/C=C\C(=O)OC)C1CC1

- 1: C1-C2-C3-C4 -176°; C3-C4-C5-O6 48°; C4-C5-O7-C8 -177°; C1-C2-C9-C10 -35° | 0.000
- 2: C1-C2-C3-C4 175°; C3-C4-C5-O6 -43°; C4-C5-O7-C8 178°; C1-C2-C9-C10 35° | 0.001
- 3: C1-C2-C3-C4 -179°; C3-C4-C5-O6 -117°; C4-C5-O7-C8 179°; C1-C2-C9-C10 -36° | 0.033
- 4: C1-C2-C3-C4 66°; C3-C4-C5-O6 23°; C4-C5-O7-C8 -179°; C1-C2-C9-C10 -95° | 0.059
- 5: C1-C2-C3-C4 -68°; C3-C4-C5-O6 -19°; C4-C5-O7-C8 179°; C1-C2-C9-C10 -24° | 0.081